Computed molecules in contact (gas phase, best geometry found, against the relaxed molecules far apart, ±0.1 kcal/mol)

pair: binding energy (kcal/mol); closest contact
dimethyl sulfoxide, CS(C)=O with cyclopentane, C1CCCC1: 3.3; H···H 2.35 Å
C=CCCC=C with ethanol, CCO: 4.0; H···H 2.33 Å
S[C@@H]1CCCO1 with methylamine, CN: 4.4; O···H 2.22 Å
C=C(S)[C@@H]1CO1 with benzonitrile, N#Cc1ccccc1: 4.9; H···N 2.57 Å
O/C=C/CCO with fluoroform, FC(F)F: 5.0; O···H 2.34 Å
[C-]#[N+]CCF with dimethyl sulfide, CSC: 5.1; C···H 2.74 Å
FCN=C=S with methylamine, CN: 5.6; H···N 2.43 Å
C[C@@H]1CO1 with acetone, CC(C)=O: 6.1; H···O 2.51 Å
O=[N+]([O-])[C@@H]1CS1 with OC=O: 8.0; O···H 1.93 Å
C=C(C)[C@@H](O)S with hydrogen fluoride, F: 8.2; O···H 1.71 Å
C=NCCF with 2-pyridone, O=c1cccc[nH]1: 11.5; N···H 1.93 Å
hydrosulfide, [SH-] with hydroxylamine, NO: 12.7; S···H 2.15 Å